Relaxed molecules, calculated positions (Å). Atoms in the order of the SMILES, hydrogens last

C#CC[C@H]1C(=O)N[C@H]1C(F)F

C1: at (-0.295, 1.482, -2.787)
C2: at (0.245, 0.652, -2.101)
C3: at (0.857, -0.350, -1.228)
C4: at (-0.159, -0.943, -0.264)
C5: at (0.401, -1.818, 0.874)
O6: at (1.140, -2.759, 0.942)
N7: at (-0.285, -1.090, 1.813)
C8: at (-0.779, -0.087, 0.879)
C9: at (-0.219, 1.297, 1.107)
F10: at (1.124, 1.256, 1.291)
F11: at (-0.757, 1.794, 2.255)
H12: at (-0.755, 2.208, -3.410)
H13: at (1.688, 0.095, -0.685)
H14: at (1.266, -1.162, -1.828)
H15: at (-0.938, -1.469, -0.815)
H16: at (-0.235, -1.090, 2.818)
H17: at (-1.865, -0.002, 0.845)
H18: at (-0.436, 1.986, 0.294)

CS[C@H]1C[C@H]1Cc1ccccc1

C1: at (1.537, 0.978, -1.785)
S2: at (2.068, -0.723, -1.508)
C3: at (0.518, -1.546, -1.754)
C4: at (0.370, -2.955, -1.245)
C5: at (-0.433, -1.850, -0.621)
C6: at (-0.129, -1.437, 0.798)
C7: at (-0.430, 0.010, 1.089)
C8: at (-1.684, 0.558, 0.811)
C9: at (-1.951, 1.898, 1.067)
C10: at (-0.963, 2.715, 1.610)
C11: at (0.286, 2.180, 1.898)
C12: at (0.548, 0.838, 1.637)
H13: at (1.142, 1.090, -2.792)
H14: at (0.793, 1.278, -1.051)
H15: at (2.419, 1.606, -1.680)
H16: at (0.065, -1.341, -2.716)
H17: at (1.185, -3.347, -0.654)
H18: at (-0.116, -3.673, -1.887)
H19: at (-1.479, -1.810, -0.900)
H20: at (-0.704, -2.077, 1.474)
H21: at (0.925, -1.623, 1.004)
H22: at (-2.461, -0.067, 0.389)
H23: at (-2.926, 2.305, 0.844)
H24: at (-1.168, 3.758, 1.807)
H25: at (1.060, 2.806, 2.319)
H26: at (1.527, 0.429, 1.845)